Reaction enthalpies from bond strengths (calculated, gas phase, 298.15 K, bond dissociation enthalpies in kJ/mol, from a machine-learned potential, ±1.9 kJ/mol):

CC(N)CC=O + ClCl -> Cl + NC(CCl)CC=O; broken H-C in CC(N)CC=O 428.1, Cl-Cl in ClCl 242.0; formed H-Cl in Cl 431.1, C-Cl in NC(CCl)CC=O 358.5; ΔH 670.1 - 789.6 = -119.5 kJ/mol

CCC(Br)CC=O + N -> CCC(N)CC=O + Br; broken C-Br in CCC(Br)CC=O 296.6, N-H in N 448.6; formed C-N in CCC(N)CC=O 364.4, Br-H in Br 364.7; ΔH 745.2 - 729.1 = 16.1 kJ/mol